## Vibrations (calculated, gas phase, harmonic)

### CC(=O)[C@]12CCC[C@H](O[C@H](C)NC(=O)Nc3ncsn3)[C@@H]1CC2, C15H22N4O3S

Vibrational wavenumbers, cm⁻¹: 27, 35, 51, 57, 72, 95, 108, 118, 127, 150, 185, 211, 221, 234, 239, 270, 273, 281, 287, 309, 335, 372, 378, 395, 429, 438, 452, 460, 502, 513, 548, 581, 605, 621, 634, 656, 665, 680, 698, 737, 758, 767, 780, 795, 815, 849, 858, 867, 870, 881, 889, 900, 919, 933, 964, 977, 981, 993, 1017, 1028, 1045, 1073, 1082, 1087, 1116, 1147, 1150, 1155, 1174, 1186, 1191, 1194, 1223, 1226, 1245, 1266, 1267, 1277, 1293, 1306, 1332, 1338, 1353, 1365, 1377, 1384, 1386, 1393, 1394, 1404, 1419, 1424, 1441, 1470, 1476, 1483, 1488, 1491, 1494, 1505, 1506, 1513, 1524, 1570, 1595, 1728, 1765, 3008, 3022, 3032, 3039, 3046, 3052, 3054, 3058, 3066, 3089, 3094, 3103, 3114, 3125, 3138, 3141, 3154, 3160, 3167, 3236, 3472, 3630
Zero-point energy: 234.7 kcal/mol
Entropy at 298.15 K (vibrations below 60 cm^-1 counted as 60): 629.0 J/(mol K)
Rotational constants (GHz): 0.358, 0.188, 0.144

### CC(=O)[C@]12CCC[C@H](O[C@@H](C)NC(=O)Nc3ncsn3)[C@@H]1CC2, C15H22N4O3S

Vibrational wavenumbers, cm⁻¹: 25, 30, 37, 61, 74, 88, 99, 105, 114, 147, 172, 214, 222, 232, 245, 275, 281, 287, 297, 317, 346, 364, 391, 405, 414, 445, 453, 490, 499, 507, 532, 566, 592, 617, 634, 650, 663, 665, 686, 732, 752, 765, 778, 780, 803, 848, 861, 870, 882, 890, 894, 909, 918, 930, 959, 979, 992, 1020, 1031, 1043, 1051, 1077, 1081, 1087, 1112, 1126, 1144, 1159, 1172, 1184, 1185, 1191, 1222, 1225, 1238, 1244, 1266, 1273, 1291, 1298, 1307, 1331, 1350, 1360, 1365, 1381, 1385, 1388, 1392, 1411, 1415, 1428, 1442, 1477, 1484, 1488, 1494, 1498, 1500, 1506, 1508, 1524, 1529, 1573, 1602, 1730, 1762, 2993, 3012, 3029, 3032, 3046, 3049, 3058, 3065, 3078, 3088, 3095, 3101, 3111, 3124, 3130, 3141, 3142, 3158, 3166, 3234, 3487, 3640
Zero-point energy: 234.6 kcal/mol
Entropy at 298.15 K (vibrations below 60 cm^-1 counted as 60): 630.3 J/(mol K)
Rotational constants (GHz): 0.363, 0.203, 0.166